## Bond lengths and angles (computed, isolated molecules, atoms numbered as in the SMILES, hydrogens last)

### COC(=O)[C@H]1N[C@@H]1c1ccc(F)cc1

| bond | length (Å) |
| --- | --- |
| C1-O2 | 1.434 |
| O2-C3 | 1.335 |
| C3=O4 | 1.208 |
| C3-C5 | 1.484 |
| C5-N6 | 1.461 |
| N6-C7 | 1.456 |
| C7-C8 | 1.484 |
| C8:C9 | 1.393 |
| C9:C10 | 1.390 |
| C10:C11 | 1.382 |
| C11-F12 | 1.344 |
| C11:C13 | 1.383 |
| C13:C14 | 1.389 |
| C7-C5 | 1.499 |
| C14:C8 | 1.394 |
| C1-H15 | 1.087 |
| C1-H16 | 1.083 |
| C1-H17 | 1.086 |
| C5-H18 | 1.080 |
| N6-H19 | 1.017 |
| C7-H20 | 1.084 |
| C9-H21 | 1.082 |
| C10-H22 | 1.080 |
| C13-H23 | 1.080 |
| C14-H24 | 1.081 |

| angle | value (degrees) |
| --- | --- |
| C1-O2-C3 | 114.4 |
| O2-C3-O4 | 124.3 |
| O2-C3-C5 | 111.9 |
| O4-C3-C5 | 123.8 |
| C3-C5-N6 | 116.6 |
| C3-C5-C7 | 115.9 |
| N6-C5-C7 | 58.9 |
| C5-N6-C7 | 61.8 |
| N6-C7-C8 | 117.9 |
| N6-C7-C5 | 59.2 |
| C8-C7-C5 | 120.5 |
| C7-C8-C9 | 119.6 |
| C7-C8-C14 | 121.1 |
| C9-C8-C14 | 119.3 |

### C#CC[C@@H]1C=C[C@@H](P(C)C)C=C1

| bond | length (Å) |
| --- | --- |
| C1#C2 | 1.205 |
| C2-C3 | 1.461 |
| C3-C4 | 1.543 |
| C4-C5 | 1.500 |
| C5=C6 | 1.335 |
| C6-C7 | 1.492 |
| C7-P8 | 1.880 |
| P8-C9 | 1.839 |
| P8-C10 | 1.834 |
| C7-C11 | 1.496 |
| C11=C12 | 1.334 |
| C12-C4 | 1.501 |
| C1-H13 | 1.061 |
| C3-H14 | 1.091 |
| C3-H15 | 1.091 |
| C4-H16 | 1.097 |
| C5-H17 | 1.083 |
| C6-H18 | 1.083 |
| C7-H19 | 1.095 |
| C9-H20 | 1.090 |
| C9-H21 | 1.090 |
| C9-H22 | 1.090 |
| C10-H23 | 1.091 |
| C10-H24 | 1.090 |
| C10-H25 | 1.089 |
| C11-H26 | 1.083 |
| C12-H27 | 1.084 |

| angle | value (degrees) |
| --- | --- |
| C1-C2-C3 | 178.3 |
| C2-C3-C4 | 112.7 |
| C3-C4-C5 | 110.9 |
| C3-C4-C12 | 109.7 |
| C5-C4-C12 | 111.8 |
| C4-C5-C6 | 123.6 |
| C5-C6-C7 | 123.5 |
| C6-C7-P8 | 114.4 |
| C6-C7-C11 | 112.1 |
| P8-C7-C11 | 107.2 |
| C7-P8-C9 | 100.7 |
| C7-P8-C10 | 100.4 |
| C9-P8-C10 | 99.5 |
| C7-C11-C12 | 123.2 |

### CC(=O)CSSCOC(C)=O

| bond | length (Å) |
| --- | --- |
| C1-C2 | 1.503 |
| C2=O3 | 1.211 |
| C2-C4 | 1.515 |
| C4-S5 | 1.819 |
| S5-S6 | 2.033 |
| S6-C7 | 1.810 |
| C7-O8 | 1.417 |
| O8-C9 | 1.357 |
| C9-C10 | 1.496 |
| C9=O11 | 1.202 |
| C1-H12 | 1.085 |
| C1-H13 | 1.090 |
| C1-H14 | 1.090 |
| C4-H15 | 1.092 |
| C4-H16 | 1.087 |
| C7-H17 | 1.086 |
| C7-H18 | 1.088 |
| C10-H19 | 1.084 |
| C10-H20 | 1.087 |
| C10-H21 | 1.089 |

| angle | value (degrees) |
| --- | --- |
| C1-C2-O3 | 122.5 |
| C1-C2-C4 | 117.8 |
| O3-C2-C4 | 119.7 |
| C2-C4-S5 | 112.5 |
| C4-S5-S6 | 103.0 |
| S5-S6-C7 | 102.4 |
| S6-C7-O8 | 112.1 |
| C7-O8-C9 | 116.3 |
| O8-C9-C10 | 110.2 |
| O8-C9-O11 | 124.0 |
| C10-C9-O11 | 125.8 |

### C#Cc1ccc(OCC)cn1

| bond | length (Å) |
| --- | --- |
| C1#C2 | 1.206 |
| C2-C3 | 1.434 |
| C3:C4 | 1.391 |
| C4:C5 | 1.391 |
| C5:C6 | 1.388 |
| C6-O7 | 1.352 |
| O7-C8 | 1.423 |
| C8-C9 | 1.507 |
| C6:C10 | 1.401 |
| C10:N11 | 1.323 |
| N11:C3 | 1.346 |
| C1-H12 | 1.061 |
| C4-H13 | 1.080 |
| C5-H14 | 1.079 |
| C8-H15 | 1.093 |
| C8-H16 | 1.093 |
| C9-H17 | 1.088 |
| C9-H18 | 1.088 |
| C9-H19 | 1.088 |
| C10-H20 | 1.082 |

| angle | value (degrees) |
| --- | --- |
| C1-C2-C3 | 178.3 |
| C2-C3-C4 | 120.2 |
| C2-C3-N11 | 117.4 |
| C4-C3-N11 | 122.4 |
| C3-C4-C5 | 119.7 |
| C4-C5-C6 | 118.0 |
| C5-C6-O7 | 125.6 |
| C5-C6-C10 | 118.4 |
| O7-C6-C10 | 116.0 |
| C6-O7-C8 | 117.1 |
| O7-C8-C9 | 107.3 |
| C6-C10-N11 | 123.9 |
| C10-N11-C3 | 117.7 |

### C#CCOC(=O)[C@H](O)CO

| bond | length (Å) |
| --- | --- |
| C1#C2 | 1.204 |
| C2-C3 | 1.458 |
| C3-O4 | 1.439 |
| O4-C5 | 1.335 |
| C5=O6 | 1.205 |
| C5-C7 | 1.514 |
| C7-O8 | 1.407 |
| C7-C9 | 1.519 |
| C9-O10 | 1.410 |
| C1-H11 | 1.062 |
| C3-H12 | 1.085 |
| C3-H13 | 1.087 |
| C7-H14 | 1.095 |
| O8-H15 | 0.966 |
| C9-H16 | 1.093 |
| C9-H17 | 1.087 |
| O10-H18 | 0.962 |

| angle | value (degrees) |
| --- | --- |
| C1-C2-C3 | 179.5 |
| C2-C3-O4 | 111.6 |
| C3-O4-C5 | 115.0 |
| O4-C5-O6 | 124.9 |
| O4-C5-C7 | 112.1 |
| O6-C5-C7 | 123.0 |
| C5-C7-O8 | 108.8 |
| C5-C7-C9 | 111.3 |
| O8-C7-C9 | 108.5 |
| C7-C9-O10 | 110.6 |

### C=CN(C#CCO)[C@H]1CCC[C@@H](OC(=O)[C@H]2CCCCN2)N1

| bond | length (Å) |
| --- | --- |
| C1=C2 | 1.333 |
| C2-N3 | 1.405 |
| N3-C4 | 1.342 |
| C4#C5 | 1.209 |
| C5-C6 | 1.460 |
| C6-O7 | 1.421 |
| N3-C8 | 1.463 |
| C8-C9 | 1.521 |
| C9-C10 | 1.523 |
| C10-C11 | 1.524 |
| C11-C12 | 1.512 |
| C12-O13 | 1.433 |
| O13-C14 | 1.346 |
| C14=O15 | 1.204 |
| C14-C16 | 1.509 |
| C16-C17 | 1.536 |
| C17-C18 | 1.525 |
| C18-C19 | 1.525 |
| C19-C20 | 1.525 |
| C20-N21 | 1.461 |
| C12-N22 | 1.448 |
| N22-C8 | 1.456 |
| N21-C16 | 1.457 |
| C1-H23 | 1.080 |
| C1-H24 | 1.078 |
| C2-H25 | 1.080 |
| C6-H26 | 1.093 |
| C6-H27 | 1.088 |
| O7-H28 | 0.959 |
| C8-H29 | 1.098 |
| C9-H30 | 1.092 |
| C9-H31 | 1.090 |
| C10-H32 | 1.094 |
| C10-H33 | 1.089 |
| C11-H34 | 1.089 |
| C11-H35 | 1.092 |
| C12-H36 | 1.096 |
| C16-H37 | 1.092 |
| C17-H38 | 1.094 |
| C17-H39 | 1.091 |
| C18-H40 | 1.094 |
| C18-H41 | 1.090 |
| C19-H42 | 1.094 |
| C19-H43 | 1.091 |
| C20-H44 | 1.094 |
| C20-H45 | 1.089 |
| N21-H46 | 1.013 |
| N22-H47 | 1.015 |

| angle | value (degrees) |
| --- | --- |
| C1-C2-N3 | 125.1 |
| C2-N3-C4 | 119.7 |
| C2-N3-C8 | 119.0 |
| C4-N3-C8 | 117.3 |
| N3-C4-C5 | 178.3 |
| C4-C5-C6 | 178.9 |
| C5-C6-O7 | 113.8 |
| N3-C8-C9 | 112.8 |
| N3-C8-N22 | 107.9 |
| C9-C8-N22 | 109.9 |
| C8-C9-C10 | 110.3 |
| C9-C10-C11 | 110.0 |
| C10-C11-C12 | 109.4 |
| C11-C12-O13 | 111.3 |